Reaction enthalpies from bond strengths (calculated, isolated molecules, 298.15 K, bond dissociation enthalpies in kJ/mol, ±2 kJ/mol)

CC(CC[N+](=O)[O-])C1CC1 + C -> CCC(C)C1CC1 + C[N+](=O)[O-]
Broken: C-C in CC(CC[N+](=O)[O-])C1CC1 384.3, C-H in C 438.0
Formed: C-C in CCC(C)C1CC1 373.2, C-H in C[N+](=O)[O-] 422.7
ΔH = 822.3 - 795.9 = 26.4 kJ/mol